Enthalpies of homolysis of CC(=O)Nc1ccnc(OC(C)=O)c1 (calculated, isolated molecules, 298.15 K, ±0.6 kcal/mol)

| bond | radicals formed | enthalpy of homolysis (kcal/mol) |
| --- | --- | --- |
| C-O | CC(=O)Nc1ccnc([O])c1 + C[C]=O (acetyl radical) | 80.7 |
| C-N | C[C]=O (acetyl radical) + CC(=O)Oc1cc([NH])ccn1 | 87.2 |
| C-C | [CH3] (methyl radical) + CC(=O)Oc1cc(N[C]=O)ccn1 | 88.7 |
| C-C | CC(=O)Nc1ccnc(O[C]=O)c1 + [CH3] (methyl radical) | 92.2 |
| C-H | [CH2]C(=O)Nc1ccnc(OC(C)=O)c1 + [H] (hydrogen atom) | 98.1 |
| C-H | [CH2]C(=O)Oc1cc(NC(C)=O)ccn1 + [H] (hydrogen atom) | 98.5 |
| C-O | CC(=O)Nc1c[c]ncc1 + CC([O])=O | 98.6 |
| N-H | CC(=O)[N]c1ccnc(OC(C)=O)c1 + [H] (hydrogen atom) | 101.1 |
| C-H | CC(=O)Nc1c[c]nc(OC(C)=O)c1 + [H] (hydrogen atom) | 108.4 |
| C-N | CC([NH])=O + CC(=O)Oc1c[c]ccn1 | 110.9 |
| C-H | CC(=O)Nc1[c]c(OC(C)=O)ncc1 + [H] (hydrogen atom) | 113.3 |
| C-H | CC(=O)Nc1[c]cnc(OC(C)=O)c1 + [H] (hydrogen atom) | 114.5 |